## Reaction enthalpies from bond strengths, computed (isolated molecules, 298.15 K, bond dissociation enthalpies in kJ/mol, from a machine-learned potential, ±3 kJ/mol)

CN(C)c1cc(S(C)(=O)=O)cc(S(C)(=O)=O)c1 + [H][H] → CS(=O)(=O)c1cccc(S(C)(=O)=O)c1 + CNC
Broken: C-N in CN(C)c1cc(S(C)(=O)=O)cc(S(C)(=O)=O)c1 410.6, H-H in [H][H] 435.4
Formed: C-H in CS(=O)(=O)c1cccc(S(C)(=O)=O)c1 475.7, N-H in CNC 392.6
ΔH = 846.0 - 868.3 = -22.3 kJ/mol